## Geometry and vibrations of O=C(Oc1ncc[nH]1)c1cc(F)ncn1, C8H5FN4O2, calculated (isolated molecules, Å, at the energy minimum)

20
O=C(Oc1ncc[nH]1)c1cc(F)ncn1
O -1.85 0.08 0.10
C -0.70 0.13 -0.22
O 0.35 -0.26 0.54
C 0.17 -0.73 1.81
N 1.19 -1.07 2.53
C 0.63 -1.50 3.72
C -0.73 -1.40 3.67
N -1.02 -0.91 2.42
C -0.21 0.63 -1.55
C 1.14 0.64 -1.87
C 1.43 1.13 -3.13
F 2.69 1.18 -3.52
N 0.54 1.56 -3.99
C -0.73 1.50 -3.56
N -1.16 1.05 -2.39
H 1.24 -1.84 4.53
H -1.50 -1.63 4.38
H -1.91 -0.69 2.00
H 1.91 0.30 -1.19
H -1.48 1.85 -4.26

Harmonic vibrations (cm^-1): 27, 48, 66, 89, 155, 223, 226, 307, 323, 386, 415, 441, 505, 564, 583, 602, 663, 698, 713, 747, 759, 768, 805, 864, 873, 908, 928, 960, 995, 1004, 1010, 1093, 1124, 1132, 1195, 1236, 1249, 1284, 1308, 1354, 1390, 1410, 1500, 1512, 1534, 1592, 1615, 1634, 1811, 3209, 3249, 3271, 3295, 3652
Zero-point energy: 84.8 kcal/mol
Entropy at 298.15 K (vibrations below 60 cm^-1 counted as 60): 452.9 J/(mol K)
Rotational constants (GHz): 1.700, 0.297, 0.253